Distorted molecules: calculated positions (Å) and forces (eV/Å, ±0.009); atoms in the order of the SMILES, hydrogens last

COc1ccc(C=C=CC(C)C)cc1

Energy above the relaxed shape: 0.503 eV

| atom | x (Å) | y (Å) | z (Å) | Fx (eV/Å) | Fy (eV/Å) | Fz (eV/Å) |
| --- | --- | --- | --- | --- | --- | --- |
| C1 | -4.254 | -1.367 | 3.213 | 0.393 | -3.608 | 1.677 |
| O2 | -2.998 | -0.856 | 3.197 | 2.232 | 1.085 | 0.322 |
| C3 | -2.399 | -0.582 | 2.006 | -1.195 | -0.156 | -0.169 |
| C4 | -3.080 | -0.787 | 0.804 | 1.812 | 0.530 | -0.770 |
| C5 | -2.392 | -0.452 | -0.386 | -0.181 | 0.180 | 0.268 |
| C6 | -1.111 | 0.111 | -0.405 | -1.021 | -0.646 | 2.168 |
| C7 | -0.502 | 0.482 | -1.636 | 0.804 | -0.124 | -2.265 |
| C8 | 0.711 | 0.996 | -1.771 | -1.071 | -0.077 | 0.193 |
| C9 | 1.874 | 1.568 | -1.856 | -0.217 | 0.265 | 0.017 |
| C10 | 3.152 | 0.831 | -1.927 | 2.122 | -0.282 | -0.604 |
| C11 | 4.094 | 1.252 | -0.784 | -1.970 | 1.146 | 0.959 |
| C12 | 3.001 | -0.680 | -1.926 | -0.312 | 0.514 | -0.313 |
| C13 | -0.481 | 0.283 | 0.856 | 0.246 | 0.298 | -0.479 |
| C14 | -1.110 | -0.037 | 2.044 | -0.813 | -0.377 | -1.542 |
| H15 | -4.977 | -0.778 | 2.819 | -2.105 | 2.144 | -1.302 |
| H16 | -4.295 | -2.348 | 2.707 | -0.008 | 0.234 | -0.003 |
| H17 | -4.488 | -1.578 | 4.269 | 0.023 | 0.236 | -0.388 |
| H18 | -4.060 | -1.195 | 0.722 | -0.426 | -0.167 | 0.197 |
| H19 | -2.895 | -0.586 | -1.332 | -0.112 | -0.084 | -0.097 |
| H20 | -1.040 | 0.204 | -2.580 | 0.395 | 0.368 | 0.925 |
| H21 | 1.924 | 2.652 | -1.873 | 0.017 | 0.075 | 0.011 |
| H22 | 3.663 | 1.127 | -2.894 | -0.486 | -0.244 | 0.886 |
| H23 | 5.056 | 0.820 | -0.845 | 1.017 | -0.424 | -0.244 |
| H24 | 3.646 | 0.964 | 0.208 | 0.358 | 0.137 | -0.900 |
| H25 | 4.158 | 2.357 | -0.765 | 0.262 | -0.516 | 0.019 |
| H26 | 2.383 | -0.956 | -2.758 | -0.420 | -0.389 | -0.403 |
| H27 | 3.934 | -1.203 | -2.022 | 0.573 | -0.014 | -0.030 |
| H28 | 2.527 | -1.013 | -1.023 | -0.330 | -0.177 | 0.516 |
| H29 | 0.523 | 0.713 | 0.858 | -0.280 | -0.128 | 0.140 |
| H30 | -0.666 | 0.119 | 2.976 | 0.689 | 0.200 | 1.212 |

NC[C@@H](Br)CCl

Energy above the relaxed shape: 3.289 eV

| atom | x (Å) | y (Å) | z (Å) | Fx (eV/Å) | Fy (eV/Å) | Fz (eV/Å) |
| --- | --- | --- | --- | --- | --- | --- |
| N1 | -0.960 | 0.428 | -1.396 | -5.998 | -0.034 | -0.888 |
| C2 | 0.270 | 0.602 | -0.932 | 1.734 | 7.983 | 5.545 |
| C3 | 0.599 | 0.455 | 0.558 | -15.822 | -7.096 | -4.119 |
| Br4 | -0.698 | 1.412 | 1.836 | 0.650 | -0.033 | -0.964 |
| C5 | 0.183 | -0.987 | 0.926 | 0.434 | -0.639 | -2.220 |
| Cl6 | 1.419 | -2.138 | -0.083 | -1.371 | 0.981 | 0.920 |
| H7 | -1.860 | 0.749 | -0.894 | 2.703 | 0.201 | -0.549 |
| H8 | -1.178 | -0.512 | -1.508 | -0.178 | -2.090 | -0.718 |
| H9 | 0.497 | 1.761 | -0.846 | -0.583 | -1.309 | -1.263 |
| H10 | 1.049 | 0.334 | -1.487 | 2.777 | -1.979 | -2.398 |
| H11 | 1.372 | 0.647 | 0.886 | 13.837 | 3.757 | 5.176 |
| H12 | 0.288 | -1.353 | 1.888 | 0.778 | -0.199 | 1.965 |
| H13 | -0.864 | -1.274 | 0.664 | 1.038 | 0.458 | -0.488 |